## Molecules in contact, computed (gas phase, best geometry found, against the relaxed molecules far apart, ±0.4 kJ/mol)

{"pair": "F[C@@H]1C=CC1 with dimethyl ether, COC", "binding_energy_kj_per_mol": 11}
{"pair": "CC#CSC with fluorobenzene, Fc1ccccc1", "binding_energy_kj_per_mol": 17}
{"pair": "O=C(O)CBS with acetonitrile, CC#N", "binding_energy_kj_per_mol": 35}
{"pair": "N/C=C/Cl with tetrahydrofuran, C1CCOC1", "binding_energy_kj_per_mol": 29}